**Geometry, computed (gas phase, Å, at the energy minimum)**

**C#Cc1cnc(CCS[C@@H]2C[C@@H]3[C@@H]4NCCNC[C@@H]4C[C@H]3O2)nn1, C17H23N5OS**

47
C#Cc1cnc(CCS[C@@H]2C[C@@H]3[C@@H]4NCCNC[C@@H]4C[C@H]3O2)nn1 C17H23N5OS
C 4.74 -0.59 -1.55
H 3.35 0.88 -0.04
C -3.62 0.27 2.04
H -1.00 -2.83 -0.97
H 1.50 1.22 -2.42
H 3.16 2.30 -1.06
H -2.43 -1.55 0.43
C 0.17 -0.96 -0.94
C -0.45 -2.19 -0.29
C 0.69 1.27 -0.40
N -4.10 0.09 0.81
H 1.51 -1.06 -2.66
H 5.62 -0.78 -2.17
C 0.25 -0.02 0.24
C 3.78 -1.75 -1.70
H 5.08 -0.54 -0.52
C 1.54 -0.79 -1.59
C -3.26 3.25 -0.65
O -1.04 -0.12 0.83
H 1.00 -0.38 0.95
H 0.30 -2.79 0.24
H -4.09 -1.76 2.46
C -3.44 2.22 0.32
C 3.14 1.20 -1.06
H -2.23 -1.81 4.36
C -3.61 -0.92 2.96
H -4.20 -0.65 3.84
H -2.66 3.36 2.00
C -1.39 -1.51 0.74
H 1.14 1.98 0.30
C -3.07 4.15 -1.43
N 4.23 0.73 -1.90
H -0.57 -0.52 -1.62
H -2.91 4.93 -2.14
H -1.63 -0.34 3.59
H 3.99 0.78 -2.88
H 4.27 -2.66 -1.35
C -3.04 2.40 1.66
N 2.56 -1.56 -0.90
C 1.73 0.77 -1.45
N -3.14 1.42 2.53
H 3.53 -1.89 -2.76
H -0.16 1.76 -0.88
C -2.19 -1.26 3.42
N -4.01 1.08 -0.07
H 2.18 -2.47 -0.69
S -1.23 -2.35 2.34

Rotational constants (GHz): 0.352, 0.149, 0.116

**C#Cc1cnc(CCS[C@@H]2C[C@@H]3[C@@H]4NCCNC[C@H]4C[C@@H]3O2)nn1, C17H23N5OS**

47
C#Cc1cnc(CCS[C@@H]2C[C@@H]3[C@@H]4NCCNC[C@H]4C[C@@H]3O2)nn1 C17H23N5OS
H -2.91 1.14 -0.70
N -0.49 -0.53 2.36
N 2.75 -0.44 -1.29
H -0.69 -3.80 1.34
C -0.65 -1.98 2.44
C -1.47 1.69 1.70
H 3.27 2.30 -2.20
C 0.44 -4.30 -2.81
N 2.36 -1.68 -1.55
C -1.46 0.14 1.51
C -1.41 2.29 0.29
H -2.01 3.19 0.17
C 0.87 -3.20 -2.60
C 2.52 1.97 -1.48
S 2.06 1.45 1.26
C -1.94 -1.36 -0.55
C -1.28 -0.09 -0.01
C 3.11 2.08 -0.08
H -2.29 -3.29 -0.06
H 0.07 -5.28 -2.99
H -0.20 -0.13 -0.18
C 0.71 -0.77 -3.00
H 0.16 1.68 3.15
H -2.98 -1.13 -0.81
H -2.38 1.98 2.21
H -0.57 3.26 2.88
N 1.09 0.46 -2.73
H 1.16 3.64 1.37
C -0.27 2.33 2.40
H 0.17 -2.51 0.51
C 1.33 -1.86 -2.38
H 3.35 3.12 0.14
C 0.71 2.66 1.26
H -1.43 -1.64 -1.49
H -0.09 -0.92 -3.71
H 1.65 2.61 -1.59
H -2.45 -0.23 1.80
H 0.18 -2.36 3.03
N -1.97 -2.45 0.41
C 2.09 0.58 -1.85
H -1.44 1.35 -1.67
H -1.58 -2.19 2.98
O -0.04 2.64 0.06
H 0.44 -0.33 2.00
C -1.82 1.18 -0.66
C -0.72 -2.73 1.11
H 4.02 1.49 0.00

Rotational constants (GHz): 0.299, 0.241, 0.175

**C#Cc1cnc(CN)c(CCS[C@@]2(Cl)C[C@@H](Br)CS[C@@H]2O)n1, C14H17BrClN3OS2**

39
C#Cc1cnc(CN)c(CCS[C@@]2(Cl)C[C@@H](Br)CS[C@@H]2O)n1 C14H17BrClN3OS2
H 2.17 -0.60 1.62
H -1.67 1.68 0.42
C -1.21 -1.13 -2.20
C 2.01 -0.95 -0.50
C -2.62 1.42 2.33
C -1.48 1.18 1.36
C 1.46 -0.42 0.81
O 1.48 1.48 3.73
H 0.32 -0.03 3.11
H 0.52 -0.92 1.03
H -4.74 -1.69 -1.22
H 1.52 2.44 3.64
H -3.30 0.84 4.30
C 2.73 -0.41 -3.39
N 3.53 -1.61 -3.17
Br -4.28 0.79 1.49
H 4.50 -1.43 -3.40
Cl -0.14 3.45 2.04
H 3.16 0.40 -2.80
C -2.57 -1.37 -1.82
H -1.40 0.11 1.15
H -2.32 -0.38 3.47
N 0.38 -0.64 -3.90
C -0.12 1.66 1.88
H 2.90 -0.39 -0.80
C 0.25 1.05 3.25
H 2.68 -0.08 -4.43
C -2.44 0.69 3.64
N -0.28 -1.15 -1.24
H -1.64 -0.86 -4.30
C -0.88 -0.88 -3.53
H 2.34 -1.98 -0.37
H 3.22 -2.35 -3.80
C 1.31 -0.66 -2.95
S -1.01 1.36 4.52
S 1.19 1.37 0.65
C -3.73 -1.55 -1.51
C 0.98 -0.91 -1.60
H -2.78 2.48 2.50

Rotational constants (GHz): 0.241, 0.133, 0.095

**C#Cc1cnc(CN)c(CCS[C@@]2(Cl)C[C@H](Br)CS[C@H]2O)n1, C14H17BrClN3OS2**

39
C#Cc1cnc(CN)c(CCS[C@@]2(Cl)C[C@H](Br)CS[C@H]2O)n1 C14H17BrClN3OS2
H 0.99 1.25 -0.25
Cl -1.95 1.84 -2.17
O 0.68 2.10 -0.63
C -0.49 2.52 -0.03
H -0.68 3.54 -0.36
C 3.43 1.14 2.65
N 2.42 -3.06 0.47
S -0.25 2.54 1.79
H -3.86 1.74 -0.12
H -1.45 -2.04 -1.01
H -1.96 4.24 1.89
C 3.02 0.28 1.92
C -3.00 2.31 0.23
C -1.73 1.69 -0.40
N 1.69 -0.41 0.08
C 1.11 -3.83 -1.40
C 1.22 -1.37 -0.72
N 1.80 -3.76 -2.68
H -1.86 -0.76 -2.15
H 1.46 -4.49 -3.30
H 3.79 1.92 3.28
H -3.10 3.33 -0.15
C 0.26 -0.96 -1.79
H 0.49 0.06 -2.10
C 2.88 -2.09 1.26
C -2.96 2.34 1.74
S -1.63 -0.06 0.13
C -1.19 -1.03 -1.33
C 2.52 -0.76 1.07
H 0.04 -3.72 -1.59
Br -4.68 3.05 2.37
C 1.59 -2.72 -0.51
H 0.39 -1.61 -2.66
H -2.90 1.34 2.17
H -1.86 3.26 3.36
H 3.56 -2.37 2.06
H 2.79 -3.93 -2.54
H 1.26 -4.76 -0.85
C -1.85 3.22 2.27

Rotational constants (GHz): 0.319, 0.103, 0.092